Calculated binding of pairs of molecules (gas phase, best geometry found, against the relaxed molecules far apart, ±0.4 kJ/mol)

pair,binding energy (kJ/mol),closest contact
SCCCCl with CS (methanethiol),14,Cl···H 2.98 Å
OCC1CCC1 with C#C (acetylene),14,O···H 2.22 Å
C=C(C)/C=C/P with CCl (chloromethane),15,H···H 2.75 Å
PCS with CC#N (acetonitrile),18,H···N 2.50 Å